Molecules relaxed and distorted: computed positions (Å); atoms in the order of the SMILES, hydrogens last

Nc1ccc([C@H](C=O)/C=C/[SiH3])cc1

7.329 eV higher:
Positions:
N1 -3.108 -0.458 2.903
C2 -2.104 -0.117 2.088
C3 -0.993 0.549 2.314
C4 0.108 0.869 1.480
C5 -0.054 0.820 0.125
C6 0.887 1.206 -0.737
C7 0.568 2.128 -1.892
O8 0.332 1.960 -3.136
C9 1.630 0.089 -1.544
C10 1.591 -1.056 -0.971
Si11 2.536 -2.789 -2.065
C12 -1.234 0.213 -0.356
C13 -2.263 -0.309 0.569
H14 -3.110 -0.068 3.828
H15 -3.965 -0.689 2.646
H16 -0.779 0.666 3.551
H17 0.933 1.574 1.956
H18 1.857 1.704 0.004
H19 0.091 3.068 -1.472
H20 2.367 0.472 -2.179
H21 1.006 -1.414 -0.180
H22 3.576 -1.844 -3.114
H23 1.685 -3.721 -2.325
H24 3.370 -3.437 -1.020
H25 -1.382 0.112 -1.309
H26 -3.099 -0.577 0.277

Relaxed:
Positions:
N1 -3.089 -0.441 2.903
C2 -2.116 0.013 2.012
C3 -0.928 0.578 2.480
C4 0.061 0.974 1.589
C5 -0.099 0.813 0.216
C6 0.978 1.220 -0.758
C7 0.379 2.155 -1.793
O8 0.409 1.974 -2.985
C9 1.717 0.080 -1.407
C10 1.633 -1.206 -1.052
Si11 2.608 -2.529 -1.905
C12 -1.289 0.248 -0.246
C13 -2.283 -0.148 0.634
H14 -3.081 0.017 3.799
H15 -4.017 -0.484 2.519
H16 -0.780 0.704 3.545
H17 0.975 1.409 1.973
H18 1.705 1.836 -0.211
H19 -0.121 3.043 -1.366
H20 2.366 0.372 -2.227
H21 0.961 -1.467 -0.238
H22 3.446 -1.904 -2.948
H23 1.715 -3.527 -2.528
H24 3.477 -3.243 -0.948
H25 -1.434 0.105 -1.310
H26 -3.196 -0.589 0.255

N#CCC[C@H](CN)CC(=O)O

1.471 eV higher:
Positions:
N1 -2.519 2.914 0.398
C2 -2.224 2.078 -0.377
C3 -1.754 1.021 -1.332
C4 -1.345 -0.266 -0.691
C5 -0.306 -0.032 0.455
C6 0.923 0.784 -0.095
N7 2.086 0.579 0.922
C8 0.157 -1.326 1.085
C9 0.897 -2.322 0.119
O10 0.388 -3.112 -0.492
O11 2.223 -1.953 0.001
H12 -0.890 1.587 -1.980
H13 -2.521 0.868 -2.052
H14 -2.206 -0.721 -0.231
H15 -0.881 -0.865 -1.444
H16 -0.725 0.552 1.214
H17 1.287 0.296 -0.961
H18 0.671 1.860 -0.291
H19 2.809 1.230 0.583
H20 1.787 1.019 1.775
H21 0.628 -1.182 1.941
H22 -0.845 -1.925 1.263
H23 2.337 -1.142 0.498

Relaxed:
Positions:
N1 -2.502 2.868 0.412
C2 -2.188 2.097 -0.392
C3 -1.747 1.097 -1.365
C4 -1.306 -0.203 -0.685
C5 -0.270 -0.017 0.423
C6 0.946 0.757 -0.084
N7 2.070 0.658 0.858
C8 0.090 -1.381 1.037
C9 0.884 -2.266 0.096
O10 0.396 -3.165 -0.537
O11 2.188 -1.970 -0.004
H12 -0.939 1.533 -1.950
H13 -2.569 0.899 -2.052
H14 -2.183 -0.696 -0.263
H15 -0.908 -0.870 -1.452
H16 -0.731 0.572 1.222
H17 1.281 0.329 -1.032
H18 0.657 1.794 -0.273
H19 2.838 1.236 0.543
H20 1.798 1.015 1.766
H21 0.660 -1.236 1.954
H22 -0.827 -1.911 1.284
H23 2.361 -1.137 0.490

CC/N=C(\C[SiH3])OC

Relaxed:
Positions:
C1 2.734 -1.081 0.367
C2 1.411 -0.464 0.775
N3 0.774 0.147 -0.383
C4 -0.366 0.680 -0.233
C5 -1.213 0.751 0.998
Si6 -2.442 -0.671 1.071
O7 -1.002 1.257 -1.277
C8 -0.314 1.196 -2.524
H9 3.387 -0.321 -0.058
H10 2.577 -1.850 -0.387
H11 3.233 -1.532 1.224
H12 1.583 0.288 1.551
H13 0.766 -1.233 1.212
H14 -0.592 0.731 1.891
H15 -1.776 1.685 0.989
H16 -3.261 -0.542 2.292
H17 -1.719 -1.958 1.109
H18 -3.317 -0.643 -0.114
H19 -0.976 1.672 -3.240
H20 0.635 1.724 -2.463
H21 -0.119 0.163 -2.803

2.868 eV higher:
Positions:
C1 2.808 -1.008 0.273
C2 1.405 -0.497 0.758
N3 0.679 0.085 -0.456
C4 -0.348 0.856 -0.261
C5 -1.247 0.873 0.964
Si6 -2.313 -0.720 1.017
O7 -1.032 1.326 -1.265
C8 -0.409 1.136 -2.614
H9 3.427 -0.285 -0.071
H10 2.599 -1.966 -0.456
H11 3.145 -1.573 1.233
H12 1.674 0.291 1.591
H13 0.772 -1.244 1.232
H14 -0.590 0.694 1.961
H15 -1.808 1.751 0.970
H16 -3.338 -0.532 2.322
H17 -1.732 -1.927 1.153
H18 -3.407 -0.694 -0.184
H19 -0.989 1.705 -3.311
H20 0.755 1.614 -2.444
H21 -0.214 0.158 -2.703

[N-]=[N+]=NC(=O)CC(=O)CC=O

Relaxed:
Positions:
N1 0.676 -1.105 -4.086
N2 0.990 -0.977 -3.017
N3 1.415 -0.915 -1.840
C4 0.694 0.030 -1.070
O5 -0.216 0.694 -1.503
C6 1.247 0.111 0.325
C7 0.375 0.824 1.337
O8 0.890 1.478 2.214
C9 -1.134 0.706 1.272
C10 -1.695 -0.656 0.974
O11 -1.041 -1.632 0.695
H12 1.424 -0.903 0.680
H13 2.210 0.621 0.292
H14 -1.544 1.066 2.216
H15 -1.496 1.374 0.486
H16 -2.795 -0.719 1.026

1.180 eV higher:
Positions:
N1 0.676 -1.105 -4.086
N2 0.990 -0.977 -3.017
N3 1.415 -0.915 -1.840
C4 0.694 0.030 -1.070
O5 -0.216 0.694 -1.503
C6 1.247 0.111 0.325
C7 0.375 0.824 1.337
O8 0.890 1.478 2.214
C9 -1.134 0.706 1.272
C10 -1.695 -0.656 0.974
O11 -1.120 -1.515 0.728
H12 1.424 -0.903 0.680
H13 2.210 0.621 0.292
H14 -1.544 1.066 2.216
H15 -1.496 1.374 0.486
H16 -2.795 -0.719 1.026

C=C(CO/C=C\OC(C)=O)c1ccccc1

Relaxed:
Positions:
C1 2.469 -0.872 -0.289
C2 1.616 0.144 -0.131
C3 1.675 1.010 1.106
O4 2.319 0.372 2.201
C5 1.645 -0.599 2.862
C6 0.413 -1.091 2.714
O7 -0.469 -0.658 1.742
C8 -1.707 -1.223 1.738
C9 -2.514 -0.698 0.591
O10 -2.066 -2.040 2.540
C11 0.590 0.493 -1.135
C12 0.084 1.794 -1.222
C13 -0.889 2.122 -2.161
C14 -1.379 1.156 -3.030
C15 -0.888 -0.144 -2.951
C16 0.080 -0.472 -2.012
H17 3.189 -1.112 0.479
H18 2.467 -1.474 -1.185
H19 2.277 1.898 0.915
H20 0.676 1.331 1.395
H21 2.249 -1.019 3.652
H22 0.053 -1.871 3.365
H23 -2.277 -1.286 -0.296
H24 -2.261 0.337 0.375
H25 -3.569 -0.806 0.818
H26 0.455 2.566 -0.562
H27 -1.261 3.137 -2.213
H28 -2.136 1.410 -3.757
H29 -1.269 -0.908 -3.614
H30 0.429 -1.492 -1.939

0.347 eV higher:
Positions:
C1 2.469 -0.872 -0.289
C2 1.616 0.144 -0.131
C3 1.675 1.010 1.106
O4 2.265 0.294 2.253
C5 1.645 -0.599 2.862
C6 0.413 -1.091 2.714
O7 -0.469 -0.658 1.742
C8 -1.707 -1.223 1.738
C9 -2.514 -0.698 0.591
O10 -2.066 -2.040 2.540
C11 0.590 0.493 -1.135
C12 0.084 1.794 -1.222
C13 -0.889 2.122 -2.161
C14 -1.379 1.156 -3.030
C15 -0.888 -0.144 -2.951
C16 0.080 -0.472 -2.012
H17 3.189 -1.112 0.479
H18 2.467 -1.474 -1.185
H19 2.277 1.898 0.915
H20 0.676 1.331 1.395
H21 2.249 -1.019 3.652
H22 0.053 -1.871 3.365
H23 -2.277 -1.286 -0.296
H24 -2.261 0.337 0.375
H25 -3.569 -0.806 0.818
H26 0.455 2.566 -0.562
H27 -1.261 3.137 -2.213
H28 -2.136 1.410 -3.757
H29 -1.269 -0.908 -3.614
H30 0.429 -1.492 -1.939

CC(=O)[C@H]1CC[C@@H](C(N)=O)C1=O

Relaxed:
Positions:
C1 1.071 2.471 1.401
C2 0.391 1.147 1.600
O3 -0.577 1.002 2.307
C4 1.004 -0.042 0.850
C5 0.443 -1.388 1.295
C6 -0.786 -1.608 0.407
C7 -0.360 -1.064 -0.952
C8 -1.514 -0.706 -1.881
N9 -1.174 0.045 -2.957
O10 -2.633 -1.131 -1.680
C11 0.611 0.064 -0.624
O12 1.017 0.905 -1.395
H13 1.252 2.646 0.341
H14 0.469 3.265 1.831
H15 2.044 2.442 1.893
H16 2.089 0.050 0.915
H17 0.189 -1.388 2.352
H18 1.185 -2.167 1.115
H19 -1.628 -1.027 0.777
H20 -1.097 -2.648 0.358
H21 0.247 -1.808 -1.485
H22 -0.314 0.568 -2.931
H23 -1.929 0.370 -3.534

0.148 eV higher:
Positions:
C1 1.070 2.485 1.403
C2 0.391 1.155 1.591
O3 -0.571 0.981 2.304
C4 0.996 -0.029 0.842
C5 0.428 -1.390 1.290
C6 -0.786 -1.600 0.411
C7 -0.370 -1.076 -0.959
C8 -1.516 -0.726 -1.876
N9 -1.169 0.060 -2.970
O10 -2.625 -1.128 -1.678
C11 0.644 0.043 -0.618
O12 1.024 0.923 -1.393
H13 1.239 2.665 0.332
H14 0.451 3.280 1.788
H15 2.033 2.486 1.898
H16 2.074 0.037 0.929
H17 0.213 -1.380 2.382
H18 1.167 -2.174 1.113
H19 -1.643 -1.042 0.769
H20 -1.118 -2.643 0.339
H21 0.247 -1.822 -1.451
H22 -0.333 0.588 -2.929
H23 -1.940 0.333 -3.554